**Conformers of O=C(NC1CCC1)c1ncc2c(n1)C[C@@H]1CCC[C@@H]21 (calculated, isolated molecules, atoms numbered as in the SMILES, hydrogens last, ±0.4 kJ/mol)**

| conformer | shape | energy above the lowest (kJ/mol) |
| --- | --- | --- |
| 1 | O1-C2-N3-C4 -1°; C2-N3-C4-C5 -126°; O1-C2-C8-N9 179° | 0.00 |
| 2 | O1-C2-N3-C4 3°; C2-N3-C4-C5 -147°; O1-C2-C8-N9 -178° | 0.23 |
| 3 | O1-C2-N3-C4 3°; C2-N3-C4-C5 -145°; O1-C2-C8-N9 1° | 1.69 |
| 4 | O1-C2-N3-C4 -2°; C2-N3-C4-C5 55°; O1-C2-C8-N9 180° | 2.46 |
| 5 | O1-C2-N3-C4 0°; C2-N3-C4-C5 54°; O1-C2-C8-N9 0° | 3.91 |